# Computed conformers (isolated molecules, atoms numbered as in the SMILES, hydrogens last, from a machine-learned potential, ±0.4 kJ/mol)

## [SiH3]C/C=C/Cc1ccccc1

| conformer | shape | ΔE (kJ/mol) |
| --- | --- | --- |
| 1 | Si1-C2-C3-C4 106°; C3-C4-C5-C6 117°; C4-C5-C6-C7 -62° | 0.00 |
| 2 | Si1-C2-C3-C4 -101°; C3-C4-C5-C6 -115°; C4-C5-C6-C7 59° | 0.05 |
| 3 | Si1-C2-C3-C4 -110°; C3-C4-C5-C6 -3°; C4-C5-C6-C7 90° | 0.15 |
| 4 | Si1-C2-C3-C4 -104°; C3-C4-C5-C6 121°; C4-C5-C6-C7 116° | 0.69 |

## [SiH3]C/C=C/c1ccco1

| conformer | shape | ΔE (kJ/mol) |
| --- | --- | --- |
| 1 | Si1-C2-C3-C4 110°; C3-C4-C5-C6 -177° | 0.00 |
| 2 | Si1-C2-C3-C4 108°; C3-C4-C5-C6 8° | 5.33 |
| 3 | Si1-C2-C3-C4 0°; C3-C4-C5-C6 180° | 6.38 |
| 4 | Si1-C2-C3-C4 0°; C3-C4-C5-C6 0° | 11.87 |

## [SiH3]C/C=C\c1ccco1

| conformer | shape | ΔE (kJ/mol) |
| --- | --- | --- |
| 1 | Si1-C2-C3-C4 -90°; C3-C4-C5-C6 -177° | 0.00 |
| 2 | Si1-C2-C3-C4 95°; C3-C4-C5-C6 -17° | 2.44 |
| 3 | Si1-C2-C3-C4 119°; C3-C4-C5-C6 20° | 8.62 |

## C#C[C@@H](C=O)/C=C/C(=O)OC

| conformer | shape | ΔE (kJ/mol) |
| --- | --- | --- |
| 1 | C2-C3-C4-O5 -139°; C2-C3-C6-C7 -7°; C6-C7-C8-O9 0°; C7-C8-O10-C11 -180° | 0.00 |
| 2 | C2-C3-C4-O5 -141°; C2-C3-C6-C7 -6°; C6-C7-C8-O9 180°; C7-C8-O10-C11 180° | 2.16 |
| 3 | C2-C3-C4-O5 142°; C2-C3-C6-C7 5°; C6-C7-C8-O9 179°; C7-C8-O10-C11 180° | 3.75 |
| 4 | C2-C3-C4-O5 134°; C2-C3-C6-C7 122°; C6-C7-C8-O9 2°; C7-C8-O10-C11 180° | 5.85 |
| 5 | C2-C3-C4-O5 131°; C2-C3-C6-C7 118°; C6-C7-C8-O9 180°; C7-C8-O10-C11 -180° | 7.02 |

## C#C[C@@H](C=O)/C=C\C(=O)OC

| conformer | shape | ΔE (kJ/mol) |
| --- | --- | --- |
| 1 | C2-C3-C4-O5 133°; C2-C3-C6-C7 157°; C6-C7-C8-O9 -1°; C7-C8-O10-C11 -180° | 0.00 |
| 2 | C2-C3-C4-O5 129°; C2-C3-C6-C7 118°; C6-C7-C8-O9 3°; C7-C8-O10-C11 -180° | 0.55 |
| 3 | C2-C3-C4-O5 3°; C2-C3-C6-C7 152°; C6-C7-C8-O9 10°; C7-C8-O10-C11 180° | 0.98 |
| 4 | C2-C3-C4-O5 130°; C2-C3-C6-C7 98°; C6-C7-C8-O9 178°; C7-C8-O10-C11 -179° | 9.67 |
| 5 | C2-C3-C4-O5 135°; C2-C3-C6-C7 135°; C6-C7-C8-O9 -173°; C7-C8-O10-C11 180° | 9.87 |

## C#C[C@@H](C=O)/C=C\C(C)=O

| conformer | shape | ΔE (kJ/mol) |
| --- | --- | --- |
| 1 | C2-C3-C4-O5 126°; C2-C3-C6-C7 163°; C6-C7-C8-C9 -180° | 0.00 |
| 2 | C2-C3-C4-O5 3°; C2-C3-C6-C7 152°; C6-C7-C8-C9 -163° | 0.75 |
| 3 | C2-C3-C4-O5 173°; C2-C3-C6-C7 -71°; C6-C7-C8-C9 174° | 6.77 |